## Reaction energies, computed (gas phase, 298.15 K, ±0.7 kcal/mol)

{"reaction": "C=COC(C=CC1CCC1)NC(C)=O + hydrogen bromide, Br → CC(=O)NC(C=CC1CCC1)OC(C)Br", "type": "addition of hydrogen bromide to the C=C bond", "heat_of_reaction_kcal_per_mol": -19.2}
{"reaction": "C=COC(C=CC1CCC1)NC(C)=O + water, O → C=COC(CC(O)C1CCC1)NC(C)=O", "type": "addition of water to the C=C bond", "heat_of_reaction_kcal_per_mol": -14.2}
{"reaction": "CS(=O)(=O)c1ccnc(CN)c1 + chlorine, ClCl → CS(=O)(=O)c1cc(CN)ncc1Cl + hydrogen chloride, Cl", "type": "chlorination of the aromatic ring", "heat_of_reaction_kcal_per_mol": -25.0}
{"reaction": "CS(=O)(=O)c1ccnc(CN)c1 + nitric acid, O[N+](=O)[O-] → CS(=O)(=O)c1ccnc(CN)c1[N+](=O)[O-] + water, O", "type": "nitration of the aromatic ring with nitric acid", "heat_of_reaction_kcal_per_mol": -21.5}
{"reaction": "C=CC(=C)c1cccs1 + 1,3-butadiene, C=CC=C → C=C(c1cccs1)C1CC=CCC1", "type": "Diels-Alder reaction with 1,3-butadiene", "heat_of_reaction_kcal_per_mol": -37.3}
{"reaction": "C=CC(=C)c1cccs1 + methane, C → propene, C=CC + 2-vinylthiophene, C=Cc1cccs1", "type": "exchange of groups with methane", "heat_of_reaction_kcal_per_mol": 6.1}
{"reaction": "COC(CS(C)=O)=NCc1ccco1 + nitric acid, O[N+](=O)[O-] → COC(CS(C)=O)=NCc1ccc([N+](=O)[O-])o1 + water, O", "type": "nitration of the aromatic ring with nitric acid", "heat_of_reaction_kcal_per_mol": -27.0}
{"reaction": "COC(CS(C)=O)=NCc1ccco1 + hydrogen, [H][H] → COC(CS(C)=O)NCc1ccco1", "type": "hydrogenation of the C=N bond", "heat_of_reaction_kcal_per_mol": -12.5}
{"reaction": "O=Cc1ccccc1O + nitric acid, O[N+](=O)[O-] → O=Cc1cccc([N+](=O)[O-])c1O + water, O", "type": "nitration of the aromatic ring with nitric acid", "heat_of_reaction_kcal_per_mol": -25.2}
{"reaction": "O=Cc1ccccc1O + nitric acid, O[N+](=O)[O-] → O=Cc1ccc([N+](=O)[O-])cc1O + water, O", "type": "nitration of the aromatic ring with nitric acid", "heat_of_reaction_kcal_per_mol": -28.2}
{"reaction": "NN1CCC(C(=O)O)C1 + methylamine, CN → CNC(=O)C1CCN(N)C1 + water, O", "type": "condensation of the acid with methylamine", "heat_of_reaction_kcal_per_mol": -8.2}
{"reaction": "NN1CCC(C(=O)O)C1 + chlorine, ClCl → NN1CC(Cl)C(C(=O)O)C1 + hydrogen chloride, Cl", "type": "chlorination of a saturated carbon", "heat_of_reaction_kcal_per_mol": -29.1}